**Tautomers (computed, gas phase, 298.15 K, from a machine-learned potential, ±0.5 kcal/mol)**

{"tautomer_a": "CSC=C(O)CC(O)=CCl", "tautomer_b": "CSCC(=O)C=C(O)CCl", "delta_h_a_to_b_kcal_per_mol": -19.7, "delta_g_a_to_b_kcal_per_mol": -19.3}
{"tautomer_a": "CSCC(O)=CC(=O)CCl", "tautomer_b": "CSCC(=O)C=C(O)CCl", "delta_h_a_to_b_kcal_per_mol": -0.9, "delta_g_a_to_b_kcal_per_mol": -0.9}
{"tautomer_a": "CSCC(=O)CC(O)=CCl", "tautomer_b": "CSCC(=O)C=C(O)CCl", "delta_h_a_to_b_kcal_per_mol": -9.7, "delta_g_a_to_b_kcal_per_mol": -9.3}
{"tautomer_a": "CSC=C(O)CC(=O)CCl", "tautomer_b": "CSCC(=O)C=C(O)CCl", "delta_h_a_to_b_kcal_per_mol": -9.3, "delta_g_a_to_b_kcal_per_mol": -8.6}